# Bond lengths and angles of CCn1ncnc1[C@@H](N)Cl, calculated (gas phase, atoms numbered as in the SMILES, hydrogens last)

{"bond": "C1-C2", "length_angstrom": 1.517}
{"bond": "C2-N3", "length_angstrom": 1.453}
{"bond": "N3:N4", "length_angstrom": 1.352}
{"bond": "N4:C5", "length_angstrom": 1.321}
{"bond": "C5:N6", "length_angstrom": 1.355}
{"bond": "N6:C7", "length_angstrom": 1.322}
{"bond": "C7-C8", "length_angstrom": 1.487}
{"bond": "C8-N9", "length_angstrom": 1.399}
{"bond": "C8-Cl10", "length_angstrom": 1.874}
{"bond": "C7:N3", "length_angstrom": 1.343}

{"angle": "C1-C2-N3", "value_degrees": 111.4}
{"angle": "C2-N3-N4", "value_degrees": 119.9}
{"angle": "C2-N3-C7", "value_degrees": 130.5}
{"angle": "N4-N3-C7", "value_degrees": 109.4}
{"angle": "N3-N4-C5", "value_degrees": 102.6}
{"angle": "N4-C5-N6", "value_degrees": 115.0}
{"angle": "C5-N6-C7", "value_degrees": 102.4}
{"angle": "N6-C7-C8", "value_degrees": 124.1}
{"angle": "N6-C7-N3", "value_degrees": 110.6}
{"angle": "C8-C7-N3", "value_degrees": 125.3}
{"angle": "C7-C8-N9", "value_degrees": 110.3}
{"angle": "C7-C8-Cl10", "value_degrees": 106.5}
{"angle": "N9-C8-Cl10", "value_degrees": 114.2}